Heats of reaction (calculated, gas phase, 298.15 K, ±3 kJ/mol)

reaction: type, reaction enthalpy (kJ/mol)
COCC(=O)N(C)CC(=O)OC + C = CCOC + COC(=O)CN(C)C=O: exchange of groups with methane, 19.1